# Proton affinities, computed (gas phase, 298.15 K, ±0.6 kcal/mol)

## COC(=O)c1cnc([N+](=O)[O-])nc1

{"ion_formed": "COC(=O)c1cnc([N+](=O)[O-])[nH+]c1", "atom": "N", "proton_affinity_kcal_per_mol": 200.1}
{"ion_formed": "COC(=[OH+])c1cnc([N+](=O)[O-])nc1", "atom": "O", "proton_affinity_kcal_per_mol": 180.1}
{"ion_formed": "C[OH+]C(=O)c1cnc([N+](=O)[O-])nc1", "atom": "O", "proton_affinity_kcal_per_mol": 161.2}

## COC(=O)c1ncc(-c2ccccc2)cn1

{"ion_formed": "COC(=O)c1ncc(-c2ccccc2)c[nH+]1", "atom": "N", "proton_affinity_kcal_per_mol": 223.4}
{"ion_formed": "COC(=[OH+])c1ncc(-c2ccccc2)cn1", "atom": "O", "proton_affinity_kcal_per_mol": 213.4}
{"ion_formed": "C[OH+]C(=O)c1ncc(-c2ccccc2)cn1", "atom": "O", "proton_affinity_kcal_per_mol": 195.2}

## COC(=O)c1ncc(C#N)cn1

{"ion_formed": "COC(=O)c1ncc(C#N)c[nH+]1", "atom": "N", "proton_affinity_kcal_per_mol": 206.4}
{"ion_formed": "COC(=[OH+])c1ncc(C#N)cn1", "atom": "O", "proton_affinity_kcal_per_mol": 200.3}
{"ion_formed": "COC(=O)c1ncc(C#[NH+])cn1", "atom": "N", "proton_affinity_kcal_per_mol": 182.0}
{"ion_formed": "C[OH+]C(=O)c1ncc(C#N)cn1", "atom": "O", "proton_affinity_kcal_per_mol": 181.6}

## COC(=O)c1ncc(C(C)=O)cn1

{"ion_formed": "COC(=O)c1ncc(C(C)=O)c[nH+]1", "atom": "N", "proton_affinity_kcal_per_mol": 217.0}
{"ion_formed": "COC(=[OH+])c1ncc(C(C)=O)cn1", "atom": "O", "proton_affinity_kcal_per_mol": 207.2}
{"ion_formed": "COC(=O)c1ncc(C(C)=[OH+])cn1", "atom": "O", "proton_affinity_kcal_per_mol": 191.8}
{"ion_formed": "C[OH+]C(=O)c1ncc(C(C)=O)cn1", "atom": "O", "proton_affinity_kcal_per_mol": 189.4}

## COC(=O)c1ncc(C(N)=O)cn1

{"ion_formed": "COC(=O)c1ncc(C(N)=O)c[nH+]1", "atom": "N", "proton_affinity_kcal_per_mol": 217.3}
{"ion_formed": "COC(=[OH+])c1ncc(C(N)=O)cn1", "atom": "O", "proton_affinity_kcal_per_mol": 207.4}
{"ion_formed": "COC(=O)c1ncc(C(N)=[OH+])cn1", "atom": "O", "proton_affinity_kcal_per_mol": 199.9}
{"ion_formed": "C[OH+]C(=O)c1ncc(C(N)=O)cn1", "atom": "O", "proton_affinity_kcal_per_mol": 189.7}

## COC(=O)c1ncc(C2CC2)cn1

{"ion_formed": "COC(=O)c1ncc(C2CC2)c[nH+]1", "atom": "N", "proton_affinity_kcal_per_mol": 223.9}
{"ion_formed": "COC(=[OH+])c1ncc(C2CC2)cn1", "atom": "O", "proton_affinity_kcal_per_mol": 214.1}
{"ion_formed": "C[OH+]C(=O)c1ncc(C2CC2)cn1", "atom": "O", "proton_affinity_kcal_per_mol": 195.9}

## COC(=O)c1ncc(C=O)cn1

{"ion_formed": "COC(=O)c1ncc(C=O)c[nH+]1", "atom": "N", "proton_affinity_kcal_per_mol": 213.5}
{"ion_formed": "COC(=[OH+])c1ncc(C=O)cn1", "atom": "O", "proton_affinity_kcal_per_mol": 204.7}
{"ion_formed": "C[OH+]C(=O)c1ncc(C=O)cn1", "atom": "O", "proton_affinity_kcal_per_mol": 186.6}
{"ion_formed": "COC(=O)c1ncc(C=[OH+])cn1", "atom": "O", "proton_affinity_kcal_per_mol": 185.6}

## COC(=O)c1ncc(Cc2ccccc2)cn1

{"ion_formed": "COC(=O)c1ncc(Cc2ccccc2)c[nH+]1", "atom": "N", "proton_affinity_kcal_per_mol": 225.2}
{"ion_formed": "COC(=[OH+])c1ncc(Cc2ccccc2)cn1", "atom": "O", "proton_affinity_kcal_per_mol": 213.6}
{"ion_formed": "C[OH+]C(=O)c1ncc(Cc2ccccc2)cn1", "atom": "O", "proton_affinity_kcal_per_mol": 196.3}

## COC(=O)c1ncc(Cl)cn1

{"ion_formed": "COC(=O)c1ncc(Cl)c[nH+]1", "atom": "N", "proton_affinity_kcal_per_mol": 213.6}
{"ion_formed": "COC(=[OH+])c1ncc(Cl)cn1", "atom": "O", "proton_affinity_kcal_per_mol": 206.6}
{"ion_formed": "C[OH+]C(=O)c1ncc(Cl)cn1", "atom": "O", "proton_affinity_kcal_per_mol": 187.9}

## COC(=O)c1ncc(F)cn1

{"ion_formed": "COC(=O)c1ncc(F)c[nH+]1", "atom": "N", "proton_affinity_kcal_per_mol": 212.1}
{"ion_formed": "COC(=[OH+])c1ncc(F)cn1", "atom": "O", "proton_affinity_kcal_per_mol": 206.0}
{"ion_formed": "C[OH+]C(=O)c1ncc(F)cn1", "atom": "O", "proton_affinity_kcal_per_mol": 187.3}

## COC(=O)c1ncc(N)cn1

{"ion_formed": "COC(=O)c1ncc(N)c[nH+]1", "atom": "N", "proton_affinity_kcal_per_mol": 224.5}
{"ion_formed": "COC(=[OH+])c1ncc(N)cn1", "atom": "O", "proton_affinity_kcal_per_mol": 217.5}
{"ion_formed": "C[OH+]C(=O)c1ncc(N)cn1", "atom": "O", "proton_affinity_kcal_per_mol": 198.3}
{"ion_formed": "COC(=O)c1ncc([NH3+])cn1", "atom": "N", "proton_affinity_kcal_per_mol": 193.5}

## COC(=O)c1ncc(NC(C)=O)cn1

{"ion_formed": "COC(=O)c1ncc(NC(C)=O)c[nH+]1", "atom": "N", "proton_affinity_kcal_per_mol": 224.7}
{"ion_formed": "COC(=[OH+])c1ncc(NC(C)=O)cn1", "atom": "O", "proton_affinity_kcal_per_mol": 214.9}
{"ion_formed": "COC(=O)c1ncc(NC(C)=[OH+])cn1", "atom": "O", "proton_affinity_kcal_per_mol": 200.5}
{"ion_formed": "C[OH+]C(=O)c1ncc(NC(C)=O)cn1", "atom": "O", "proton_affinity_kcal_per_mol": 196.8}